Isomers of C9H12BNO, calculated (gas phase, 298.15 K, ±2 kJ/mol)

isomer: relative enthalpy (kJ/mol)
- CC(=O)NBCc1ccccc1: 0
- NC(=O)CBCc1ccccc1: 114
- Cc1ccc(CBC(N)=O)cc1: 135
- CC(=O)CBCc1ccncc1: 188
- CC(=O)CCBc1ccncc1: 199